Conformers, computed (gas phase, atoms numbered as in the SMILES, hydrogens last, machine-learned potential, ±0.4 kJ/mol)

**C#CCNC(=O)c1cccc(C2CC2)c1**

conformer	shape	energy above the lowest (kJ/mol)
1	C2-C3-N4-C5 180°; C3-N4-C5-O6 -4°; N4-C5-C7-C8 21°; C10-C11-C12-C13 -144°	0.0
2	C2-C3-N4-C5 178°; C3-N4-C5-O6 -4°; N4-C5-C7-C8 21°; C10-C11-C12-C13 -36°	1.0
3	C2-C3-N4-C5 179°; C3-N4-C5-O6 -5°; N4-C5-C7-C8 -158°; C10-C11-C12-C13 -35°	1.7
4	C2-C3-N4-C5 -178°; C3-N4-C5-O6 5°; N4-C5-C7-C8 158°; C10-C11-C12-C13 -147°	1.7
5	C2-C3-N4-C5 177°; C3-N4-C5-O6 -4°; N4-C5-C7-C8 -159°; C10-C11-C12-C13 -55°	5.3

**COC/C=C/N[N+](=O)[O-]**

conformer	shape	energy above the lowest (kJ/mol)
1	C1-O2-C3-C4 71°; O2-C3-C4-C5 -118°; C4-C5-N6-N7 163°; C5-N6-N7-O8 18°	0.0
2	C1-O2-C3-C4 -177°; O2-C3-C4-C5 -122°; C4-C5-N6-N7 -161°; C5-N6-N7-O8 163°	0.5
3	C1-O2-C3-C4 -177°; O2-C3-C4-C5 3°; C4-C5-N6-N7 161°; C5-N6-N7-O8 -163°	0.7
4	C1-O2-C3-C4 -82°; O2-C3-C4-C5 -10°; C4-C5-N6-N7 164°; C5-N6-N7-O8 19°	4.4
5	C1-O2-C3-C4 179°; O2-C3-C4-C5 0°; C4-C5-N6-N7 -2°; C5-N6-N7-O8 -178°	4.9

**OC/C=C/C=N/C1CC1**

conformer	shape	energy above the lowest (kJ/mol)
1	H10-O1-C2-C3 57°; O1-C2-C3-C4 -122°; C3-C4-C5-N6 179°; C5-N6-C7-C8 146°	0.0
2	H10-O1-C2-C3 -179°; O1-C2-C3-C4 0°; C3-C4-C5-N6 -180°; C5-N6-C7-C8 146°	3.5
3	H10-O1-C2-C3 172°; O1-C2-C3-C4 128°; C3-C4-C5-N6 -180°; C5-N6-C7-C8 -147°	4.7
4	H10-O1-C2-C3 -67°; O1-C2-C3-C4 -120°; C3-C4-C5-N6 179°; C5-N6-C7-C8 -146°	6.2
5	H10-O1-C2-C3 63°; O1-C2-C3-C4 5°; C3-C4-C5-N6 7°; C5-N6-C7-C8 -146°	11.2

**OC/C=C/C=N\C1CC1**

conformer	shape	energy above the lowest (kJ/mol)
1	H10-O1-C2-C3 66°; O1-C2-C3-C4 6°; C3-C4-C5-N6 -179°; C5-N6-C7-C8 146°	0.0
2	H10-O1-C2-C3 -58°; O1-C2-C3-C4 121°; C3-C4-C5-N6 179°; C5-N6-C7-C8 148°	0.5
3	H10-O1-C2-C3 -169°; O1-C2-C3-C4 -130°; C3-C4-C5-N6 178°; C5-N6-C7-C8 146°	4.8
4	H10-O1-C2-C3 -68°; O1-C2-C3-C4 -123°; C3-C4-C5-N6 178°; C5-N6-C7-C8 147°	6.0

**C=CCSSC**

conformer	shape	energy above the lowest (kJ/mol)
1	C1-C2-C3-S4 114°; C2-C3-S4-S5 -67°; C3-S4-S5-C6 93°	0.0
2	C1-C2-C3-S4 112°; C2-C3-S4-S5 -66°; C3-S4-S5-C6 -86°	2.6
3	C1-C2-C3-S4 119°; C2-C3-S4-S5 71°; C3-S4-S5-C6 86°	5.7
4	C1-C2-C3-S4 -109°; C2-C3-S4-S5 -166°; C3-S4-S5-C6 -85°	5.7
5	C1-C2-C3-S4 -112°; C2-C3-S4-S5 -66°; C3-S4-S5-C6 94°	6.0

**CCCS(=O)(=O)NCCc1ccccc1**

conformer	shape	energy above the lowest (kJ/mol)
1	C1-C2-C3-S4 174°; C2-C3-S4-O5 -48°; C3-S4-N7-C8 105°; S4-N7-C8-C9 -124°; N7-C8-C9-C10 62°	0.0
2	C1-C2-C3-S4 -179°; C2-C3-S4-O5 -175°; C3-S4-N7-C8 112°; S4-N7-C8-C9 80°; N7-C8-C9-C10 57°	0.8
3	C1-C2-C3-S4 -180°; C2-C3-S4-O5 -48°; C3-S4-N7-C8 101°; S4-N7-C8-C9 80°; N7-C8-C9-C10 57°	1.3
4	C1-C2-C3-S4 177°; C2-C3-S4-O5 -56°; C3-S4-N7-C8 62°; S4-N7-C8-C9 180°; N7-C8-C9-C10 61°	3.1
5	C1-C2-C3-S4 -78°; C2-C3-S4-O5 -173°; C3-S4-N7-C8 116°; S4-N7-C8-C9 78°; N7-C8-C9-C10 59°	4.5